# Geometry, computed (isolated molecules, Å, at the energy minimum)

20
C7H7F3O3
H 1.6198 0.2083 2.0640
C -0.4408 -1.4171 -3.3215
H -0.6625 1.7552 1.0377
O -1.6331 -0.8292 -3.2509
F 0.6646 2.3981 3.2120
H -1.2885 0.2663 1.6952
F -0.1015 0.5569 4.0235
C -0.4338 0.9406 1.7231
F -1.4609 2.1326 3.4591
O -0.1289 -2.1291 -4.2343
O -1.0192 0.1015 -0.8695
H 1.0137 -2.0827 -1.9235
C 0.0857 -0.4200 -0.9534
H -1.6871 -0.3365 -2.4080
C 1.0567 -0.3678 0.1523
C -0.3340 1.5104 3.1113
H 1.3603 -0.5380 -2.6327
H 2.0110 -0.8492 -0.0129
C 0.5525 -1.1344 -2.1991
C 0.8261 0.2342 1.3276
SMILES: O=C(O)CC(=O)/C=C\CC(F)(F)F

30
C13H14O3
C 1.2528 2.1105 -0.2547
C 0.5711 -2.4696 1.9282
H -1.2905 2.5010 0.7205
H -2.1924 0.8295 -2.7446
H 0.4070 -1.1331 3.6024
H 1.1139 2.5467 0.7351
C -1.2430 1.9393 -0.2046
C 0.7124 -1.2418 2.5713
C 1.4919 -1.4996 -0.0792
C -0.0734 1.7056 -0.8100
C 1.6460 -0.2703 0.5565
O -1.9589 -1.2113 -0.2212
H 0.1633 -3.3176 2.4599
C 2.2135 0.9127 -0.1862
O -3.5852 1.8735 -0.2263
O -0.9511 -1.3288 -2.2231
C -2.5474 1.4618 -0.7022
H 3.1424 1.2370 0.2868
H 0.8653 -3.5448 0.0904
H -1.3069 -1.8985 -0.0168
H 2.4670 0.6007 -1.2008
C 1.2485 -0.1563 1.8913
H 1.3558 0.7919 2.4031
H -3.6013 0.1121 -1.9438
H -0.0488 1.1493 -1.7425
C -2.5647 0.4156 -1.8096
C -1.7304 -0.7957 -1.4755
H 1.7057 2.8785 -0.8862
H 1.7725 -1.6017 -1.1189
C 0.9652 -2.5965 0.6010
SMILES: O=C(O)CC(=O)/C=C/CCc1ccccc1

30
C13H14O3
C 1.7006 0.6032 0.4699
H 1.7798 -0.4485 2.3798
H -0.5960 -3.2279 -0.1048
O 1.2851 3.0674 -0.9750
H -0.2894 -0.2543 -2.3729
H -3.1375 0.2941 1.6239
C -1.8252 -1.0143 0.5409
C 1.5596 -1.8574 0.8424
C -1.6005 1.0543 -1.2952
O 2.2626 0.6685 -0.6136
C 1.2814 -2.2471 -0.5737
C -2.5166 0.1776 0.7464
C 0.9182 1.7561 1.0532
H -0.3847 -2.8286 -1.8021
C 1.7258 -0.6139 1.3106
H -2.9198 2.1512 -0.0033
H -1.4972 1.8618 -2.0064
C -2.4025 1.2173 -0.1690
H -1.9134 -1.8176 1.2614
H 1.5158 -2.6575 1.5743
H -0.0608 1.3809 1.3584
C -0.2321 -2.4578 -0.7874
C -0.9175 -0.1396 -1.4978
H 1.6453 -1.4879 -1.2603
O -0.0409 3.8755 0.6076
C 0.6749 2.9988 0.2067
C -1.0187 -1.1898 -0.5822
H 1.8024 -3.1781 -0.8003
H 1.7897 2.2371 -1.1057
H 1.4115 2.0766 1.9744
SMILES: O=C(O)CC(=O)/C=C\CCc1ccccc1

19
C6H7NO5
H 2.3477 0.6886 -1.3149
O -4.1302 0.7083 1.9322
H -0.5117 0.4718 2.4751
O -2.4956 1.6334 3.0154
H -2.1053 1.5392 0.2438
C 1.5970 -0.0406 -1.6272
O 3.2521 -1.6208 -2.1719
H 1.3573 -0.0087 1.0624
C 2.1684 -1.4159 -1.4033
H 1.4119 0.1030 -2.6892
N -2.9612 1.0289 2.0619
C -2.0444 0.6911 0.9231
O 1.7316 -2.2387 -0.6440
H -2.4840 -0.1629 0.4184
C -0.6541 0.4444 1.4040
H 3.5582 -2.5177 -1.9845
C 0.3078 0.1689 -0.8603
C 0.3947 0.1891 0.6124
O -0.7403 0.3384 -1.4534
SMILES: O=C(O)CC(=O)/C=C\C[N+](=O)[O-]

17
C6H7BrO3
H 2.4003 2.6988 1.3697
C 1.8794 1.8537 1.8016
O -1.7594 -1.3104 -3.0421
C -1.5489 -1.5784 -1.7397
H 2.5640 1.1779 2.3066
C -0.4096 -0.8118 0.3345
H -1.0794 0.4396 -1.2803
H -0.9005 -1.6906 0.7331
C 1.0708 1.1422 0.7386
O -2.0348 -2.5287 -1.1846
Br 0.6857 2.5390 3.1725
H 0.2889 -0.5232 -1.6773
C -0.6466 -0.5483 -1.1164
C 0.3381 -0.0659 1.1597
H 0.4214 -0.3533 2.1990
O 1.0710 1.5661 -0.4016
H -2.3404 -2.0068 -3.3732
SMILES: O=C(O)C/C=C\C(=O)CBr

17
C6H7ClO3
Cl -1.6657 -2.9383 -0.1236
C -1.5411 -1.8109 -1.5010
H 1.9757 0.9816 0.7508
C 0.6928 -0.6634 -0.8696
H 1.7236 -0.5072 -1.1631
C 0.9892 0.7583 1.1539
H -0.8415 -0.2655 0.5131
H -2.1026 -0.9170 -1.2437
C 0.1913 -0.1029 0.2340
C 0.2822 2.0523 1.4666
H 1.1493 0.2498 2.1087
O -0.8445 2.3281 1.1532
H 0.5566 3.6783 2.3414
C -0.0848 -1.5011 -1.8014
H -1.9722 -2.2991 -2.3669
O 1.0750 2.8818 2.1701
O 0.4166 -1.9249 -2.8225
SMILES: O=C(O)C/C=C/C(=O)CCl